# Electron affinities of radicals, computed (gas phase, 298.15 K, ±2 kJ/mol)

radical	anion	electron affinity (kJ/mol)
[C]#CCC(C=O)C=CC#N	[C-]#CCC(C=O)C=CC#N	346.4
C#CC[C](C=O)C=CC#N	C#CC[C-](C=O)C=CC#N	295.9
[C]#CCC(C=O)C=CCC(=O)O	[C-]#CCC(C=O)C=CCC(=O)O	336.2
C#CC[C](C=O)C=CCC(=O)O	C#CC[C-](C=O)C=CCC(=O)O	288.8
C#CCC(C=O)C=C[CH]C(=O)O	C#CCC(C=O)C=C[CH-]C(=O)O	213.0
C#CCC(C=O)C=CCC([O])=O	C#CCC(C=O)C=CCC(=O)[O-]	374.1
[C]#CCC(C=O)C=CP(C)C	[C-]#CCC(C=O)C=CP(C)C	317.7
C#CC[C](C=O)C=CP(C)C	C#CC[C-](C=O)C=CP(C)C	228.2
[C]#CCC(C=O)C=Cc1ccc(C)cc1	[C-]#CCC(C=O)C=Cc1ccc(C)cc1	320.7
C#CC[C](C=O)C=Cc1ccc(C)cc1	C#CC[C-](C=O)C=Cc1ccc(C)cc1	222.1
[C]#CCC(C=O)C=Cc1ccco1	[C-]#CCC(C=O)C=Cc1ccco1	317.8
C#CC[C](C=O)C=Cc1ccco1	C#CC[C-](C=O)C=Cc1ccco1	222.1
C=C(C)[C](C=O)C=CCC(=O)O	C=C(C)[C-](C=O)C=CCC(=O)O	238.9
C=C(C)C(C=O)C=C[CH]C(=O)O	C=C(C)C(C=O)C=C[CH-]C(=O)O	212.2
C=C(C)C(C=O)C=CCC([O])=O	C=C(C)C(C=O)C=CCC(=O)[O-]	354.4
C=C(C)[C](C=O)C=CNC(C)=O	C=C(C)[C-](C=O)C=CNC(C)=O	195.5
C=C(C)C(C=O)C=C[N]C(C)=O	C=C(C)C(C=O)C=C[N-]C(C)=O	262.2
[CH2]C(=O)NC=CC(C=O)C(=C)C	C=C(C)C(C=O)C=CNC([CH2-])=O	194.6
C=C(C)C=C[C](C=O)C(=C)C	C=C(C)C=C[C-](C=O)C(=C)C	200.5